Bond lengths and angles, computed (isolated molecules, atoms numbered as in the SMILES, hydrogens last):

CC#CCOC(C)=S:

bond: length (Å)
- C1-C2: 1.459
- C2#C3: 1.205
- C3-C4: 1.455
- C4-O5: 1.438
- O5-C6: 1.333
- C6-C7: 1.497
- C6=S8: 1.631
- C1-H9: 1.088
- C1-H10: 1.088
- C1-H11: 1.088
- C4-H12: 1.090
- C4-H13: 1.090
- C7-H14: 1.090
- C7-H15: 1.083
- C7-H16: 1.090

angle: value (degrees)
- C1-C2-C3: 179.3
- C2-C3-C4: 178.2
- C3-C4-O5: 108.0
- C4-O5-C6: 117.4
- O5-C6-C7: 109.6
- O5-C6-S8: 125.4
- C7-C6-S8: 125.1

CC(=O)CC(=S)OCC(=O)O:

bond: length (Å)
- C1-C2: 1.500
- C2=O3: 1.212
- C2-C4: 1.522
- C4-C5: 1.498
- C5=S6: 1.622
- C5-O7: 1.339
- O7-C8: 1.427
- C8-C9: 1.523
- C9=O10: 1.199
- C9-O11: 1.328
- C1-H12: 1.085
- C1-H13: 1.090
- C1-H14: 1.090
- C4-H15: 1.087
- C4-H16: 1.093
- C8-H17: 1.086
- C8-H18: 1.086
- O11-H19: 0.974

angle: value (degrees)
- C1-C2-O3: 122.2
- C1-C2-C4: 115.9
- O3-C2-C4: 122.0
- C2-C4-C5: 111.1
- C4-C5-S6: 124.6
- C4-C5-O7: 108.8
- S6-C5-O7: 126.5
- C5-O7-C8: 118.4
- O7-C8-C9: 114.1
- C8-C9-O10: 118.9
- C8-C9-O11: 118.5
- O10-C9-O11: 122.6